Computed enthalpies of isomers (gas phase, 298.15 K):

C12H17F3N2O2S (±0.9 kcal/mol)

isomer: ΔH relative to the lowest isomer listed (kcal/mol)
N#C[C@@H]1[C@@H](C[C@@H](O)OC(F)(F)F)C[C@H]2NCSCC[C@@H]12: 0.0
CN([C@@H]1CCSC1)[C@H](COc1ccc[nH]1)OC(F)(F)F: 18.6

C5H10FO2P (±0.4 kcal/mol)

CP(C)CC(=O)OCF: 0.0
CP(C)COC(=O)CF: 10.7